**Conformers, computed (gas phase, atoms numbered as in the SMILES, hydrogens last, ±0.4 kJ/mol)**

COC(=O)COC(=O)OCBr:

{"conformer": "1", "shape": "C1-O2-C3-O4 0°; O2-C3-C5-O6 180°; C3-C5-O6-C7 -73°; C5-O6-C7-O8 -7°; O6-C7-O9-C10 177°", "energy_above_the_lowest_kj_per_mol": 0.0}
{"conformer": "2", "shape": "C1-O2-C3-O4 -4°; O2-C3-C5-O6 -11°; C3-C5-O6-C7 -68°; C5-O6-C7-O8 -5°; O6-C7-O9-C10 -175°", "energy_above_the_lowest_kj_per_mol": 2.7}
{"conformer": "3", "shape": "C1-O2-C3-O4 -3°; O2-C3-C5-O6 -8°; C3-C5-O6-C7 -72°; C5-O6-C7-O8 -3°; O6-C7-O9-C10 176°", "energy_above_the_lowest_kj_per_mol": 3.5}
{"conformer": "4", "shape": "C1-O2-C3-O4 1°; O2-C3-C5-O6 177°; C3-C5-O6-C7 -71°; C5-O6-C7-O8 -6°; O6-C7-O9-C10 180°", "energy_above_the_lowest_kj_per_mol": 10.2}
{"conformer": "5", "shape": "C1-O2-C3-O4 0°; O2-C3-C5-O6 -178°; C3-C5-O6-C7 179°; C5-O6-C7-O8 0°; O6-C7-O9-C10 -176°", "energy_above_the_lowest_kj_per_mol": 10.4}

OCCc1c[nH]cn1:

{"conformer": "1", "shape": "H9-O1-C2-C3 51°; O1-C2-C3-C4 -68°; C2-C3-C4-C5 -135°; hydrogen bond O1-H···N8 2.03 Å", "energy_above_the_lowest_kj_per_mol": 0.0}
{"conformer": "2", "shape": "H9-O1-C2-C3 -67°; O1-C2-C3-C4 179°; C2-C3-C4-C5 106°", "energy_above_the_lowest_kj_per_mol": 13.6}

O=C(O)N(c1ccc(F)cc1)[C@H]1CO1:

{"conformer": "1", "shape": "O1-C2-O3-H15 0°; O1-C2-N4-C5 -177°; C2-N4-C5-C6 -80°; C2-N4-C12-C13 170°", "energy_above_the_lowest_kj_per_mol": 0.0}
{"conformer": "2", "shape": "O1-C2-O3-H15 0°; O1-C2-N4-C5 5°; C2-N4-C5-C6 -80°; C2-N4-C12-C13 176°", "energy_above_the_lowest_kj_per_mol": 3.6}
{"conformer": "3", "shape": "O1-C2-O3-H15 0°; O1-C2-N4-C5 -172°; C2-N4-C5-C6 -122°; C2-N4-C12-C13 44°", "energy_above_the_lowest_kj_per_mol": 6.7}
{"conformer": "4", "shape": "O1-C2-O3-H15 0°; O1-C2-N4-C5 8°; C2-N4-C5-C6 -41°; C2-N4-C12-C13 73°", "energy_above_the_lowest_kj_per_mol": 11.7}